## Tautomeric equilibria (computed, isolated molecules, 298.15 K, ±2 kJ/mol)

tautomer A              tautomer B              ΔH (A to B) (kJ/mol)  ΔG (A to B) (kJ/mol)
N=C(O)C1CCCC(C(N)=O)O1  NC(=O)C1CCCC(C(N)=O)O1  -56                   -59
N=C(O)C1CCCC(C(=N)O)O1  NC(=O)C1CCCC(C(N)=O)O1  -101                  -104
NC(=O)C1CCCC(=C(N)O)O1  NC(=O)C1CCCC(C(N)=O)O1  -100                  -100
N=C(O)C1CCCC(=C(N)O)O1  NC(=O)C1CCCC(C(N)=O)O1  -153                  -155